Calculated conformers (gas phase, atoms numbered as in the SMILES, hydrogens last, ±0.1 kcal/mol)

**C=CN(c1ccc(C(F)(F)F)cc1)c1ccc2ncncc2c1**

{"conformer": "1", "shape": "C1-C2-N3-C4 -154°; C2-N3-C4-C5 24°; C6-C7-C8-F9 -27°; C2-N3-C14-C15 57°", "delta_e_kcal_per_mol": 0.00}
{"conformer": "2", "shape": "C1-C2-N3-C4 -154°; C2-N3-C4-C5 25°; C6-C7-C8-F9 153°; C2-N3-C14-C15 57°", "delta_e_kcal_per_mol": 0.03}
{"conformer": "3", "shape": "C1-C2-N3-C4 -13°; C2-N3-C4-C5 -55°; C6-C7-C8-F9 87°; C2-N3-C14-C15 153°", "delta_e_kcal_per_mol": 0.07}
{"conformer": "4", "shape": "C1-C2-N3-C4 13°; C2-N3-C4-C5 -123°; C6-C7-C8-F9 -98°; C2-N3-C14-C15 -154°", "delta_e_kcal_per_mol": 0.07}
{"conformer": "5", "shape": "C1-C2-N3-C4 -162°; C2-N3-C4-C5 -153°; C6-C7-C8-F9 160°; C2-N3-C14-C15 -123°", "delta_e_kcal_per_mol": 0.39}

**OCC[C@H](O)c1nc(Cl)co1**

{"conformer": "1", "shape": "H12-O1-C2-C3 -48°; O1-C2-C3-C4 73°; C2-C3-C4-O5 -56°; C3-C4-O5-H18 -119°; C3-C4-C6-N7 118°; hydrogen bond O1-H···O5 2.02 Å; hydrogen bond O5-H···N7 2.12 Å", "delta_e_kcal_per_mol": 0.00}
{"conformer": "2", "shape": "H12-O1-C2-C3 172°; O1-C2-C3-C4 -60°; C2-C3-C4-O5 70°; C3-C4-O5-H18 -44°; C3-C4-C6-N7 -74°; hydrogen bond O5-H···O1 1.96 Å", "delta_e_kcal_per_mol": 0.99}
{"conformer": "3", "shape": "H12-O1-C2-C3 82°; O1-C2-C3-C4 -51°; C2-C3-C4-O5 -47°; C3-C4-O5-H18 -128°; C3-C4-C6-N7 123°; hydrogen bond O5-H···N7 2.13 Å", "delta_e_kcal_per_mol": 1.11}
{"conformer": "4", "shape": "H12-O1-C2-C3 -178°; O1-C2-C3-C4 59°; C2-C3-C4-O5 -73°; C3-C4-O5-H18 46°; C3-C4-C6-N7 -9°; hydrogen bond O5-H···O1 1.95 Å", "delta_e_kcal_per_mol": 1.46}
{"conformer": "5", "shape": "H12-O1-C2-C3 75°; O1-C2-C3-C4 62°; C2-C3-C4-O5 -66°; C3-C4-O5-H18 43°; C3-C4-C6-N7 -111°; hydrogen bond O5-H···O1 1.96 Å", "delta_e_kcal_per_mol": 1.83}

19
OCC[C@H](O)c1nc(Cl)co1 conformer 1, 0.00 kcal/mol
O -1.1196 -2.0785 -2.3280
C -0.0903 -1.1231 -2.4725
C -0.1123 -0.0562 -1.3875
C 0.3746 -0.5935 -0.0462
O -0.3827 -1.7190 0.3602
C 0.3023 0.4462 1.0208
N -0.4154 0.3761 2.0932
C -0.1542 1.5700 2.7411
Cl -0.8725 1.9638 4.2290
C 0.7163 2.3031 2.0169
O 1.0186 1.5776 0.8925
H -1.1109 -2.3600 -1.4079
H -0.2408 -0.6561 -3.4440
H 0.8942 -1.6070 -2.4883
H -1.1283 0.3279 -1.2793
H 0.5381 0.7718 -1.6780
H 1.4188 -0.9049 -0.1520
H -0.8167 -1.4997 1.1937
H 1.1807 3.2617 2.1359

19
OCC[C@H](O)c1nc(Cl)co1 conformer 2, 0.99 kcal/mol
O 0.0455 -0.7187 2.3167
C -1.0459 -0.2453 1.5243
C -1.2157 -1.1831 0.3491
C 0.0230 -1.2788 -0.5472
O 1.0920 -1.9528 0.0647
C 0.4251 0.0901 -1.0221
N -0.1743 0.8068 -1.9190
C 0.5363 1.9896 -1.9214
Cl 0.1387 3.2796 -2.9580
C 1.5376 1.9313 -1.0183
O 1.4710 0.7000 -0.4257
H 0.2418 -0.0715 2.9952
H -0.8422 0.7698 1.1715
H -1.9618 -0.2232 2.1177
H -2.0546 -0.8316 -0.2527
H -1.4464 -2.1872 0.7060
H -0.2410 -1.8478 -1.4379
H 1.1504 -1.6234 0.9692
H 2.3205 2.5961 -0.7121

19
OCC[C@H](O)c1nc(Cl)co1 conformer 3, 1.11 kcal/mol
O -1.9023 -2.6564 0.0492
C -2.2011 -1.4210 -0.5827
C -0.9530 -0.5897 -0.8455
C -0.1078 -0.4592 0.4176
O -0.9235 -0.1145 1.5184
C 0.9656 0.5631 0.2602
N 1.1338 1.6025 1.0105
C 2.2409 2.2259 0.4643
Cl 2.8721 3.6662 1.1078
C 2.6872 1.5220 -0.5962
O 1.8614 0.4357 -0.7362
H -1.8166 -2.4812 0.9889
H -2.6824 -1.6639 -1.5279
H -2.9036 -0.8451 0.0189
H -0.3435 -1.0526 -1.6224
H -1.2531 0.4020 -1.1914
H 0.3678 -1.4246 0.6141
H -0.5344 0.6571 1.9462
H 3.4929 1.6338 -1.2939

19
OCC[C@H](O)c1nc(Cl)co1 conformer 4, 1.46 kcal/mol
O 0.5574 0.0334 -3.0590
C -0.6263 -0.4810 -2.4432
C -0.3322 -0.7452 -0.9841
C 0.1079 0.5114 -0.2461
O 1.4179 0.9201 -0.5875
C 0.0962 0.2859 1.2307
N -0.3694 -0.7362 1.8749
C -0.1535 -0.4144 3.1992
Cl -0.5976 -1.4637 4.4635
C 0.4360 0.7961 3.2907
O 0.5979 1.2608 2.0171
H 0.3705 0.2349 -3.9765
H -1.4394 0.2449 -2.5344
H -0.9336 -1.4061 -2.9340
H -1.2310 -1.1436 -0.5138
H 0.4507 -1.4973 -0.8848
H -0.6036 1.3213 -0.4622
H 1.4705 0.8690 -1.5490
H 0.7815 1.4099 4.0985

**N#C/C=N\OC(=O)Cc1ccc([N+](=O)[O-])cc1**

{"conformer": "1", "shape": "C3-N4-O5-C6 -174°; N4-O5-C6-O7 -2°; O5-C6-C8-C9 -72°; C6-C8-C9-C10 86°; C11-C12-N13-O14 -180°", "delta_e_kcal_per_mol": 0.00}
{"conformer": "2", "shape": "C3-N4-O5-C6 179°; N4-O5-C6-O7 -2°; O5-C6-C8-C9 165°; C6-C8-C9-C10 -110°; C11-C12-N13-O14 2°", "delta_e_kcal_per_mol": 0.77}